**Heats of reaction (computed, isolated molecules, 298.15 K, ±0.7 kcal/mol)**

| reaction | type | reaction enthalpy (kcal/mol) |
| --- | --- | --- |
| C[Si](C)(C)c1cc(=O)cco1 + ClCl (chlorine) ⇌ C[Si](C)(CCl)c1cc(=O)cco1 + Cl (hydrogen chloride) | chlorination of a saturated carbon | -24.8 |
| C[Si](C)(C)c1cc(=O)cco1 + O[N+](=O)[O-] (nitric acid) ⇌ C[Si](C)(C)c1cc(=O)c([N+](=O)[O-])co1 + O (water) | nitration of the aromatic ring with nitric acid | -21.9 |
| C[Si](C)(C)c1cc(=O)cco1 + O[N+](=O)[O-] (nitric acid) ⇌ C[Si](C)(C)c1cc(=O)cc([N+](=O)[O-])o1 + O (water) | nitration of the aromatic ring with nitric acid | -24.1 |
| C[Si](C)(C)c1cc(=O)cco1 + ClCl (chlorine) ⇌ C[Si](C)(C)c1occc(=O)c1Cl + Cl (hydrogen chloride) | chlorination of the aromatic ring | -26.5 |
| C[Si](C)(C)c1cc(=O)cco1 + ClCl (chlorine) ⇌ C[Si](C)(C)c1cc(=O)c(Cl)co1 + Cl (hydrogen chloride) | chlorination of the aromatic ring | -26.2 |